Computed forces (±9 meV/Å), one bond to hydrogen stretched or pressed. Atoms in the order of the SMILES, hydrogens last

molecule                          bond    relaxed length (Å)  length (Å)  force on H, away from its neighbour (meV/Å)  energy above the relaxed shape (meV)
C=C(/C=C/c1ccc(OC)cc1)[C@@H]1CO1  C1–H17  1.080               1.296       -4280                                        565
CC1([N+](=O)[O-])OCCO1            C1–H11  1.084               1.410       -4732                                        1034